Conformers (computed, isolated molecules, atoms numbered as in the SMILES, hydrogens last, ±0.4 kJ/mol)

CNc1ccccc1O[C@@]12CCC[C@@H]1CCC2

conformer,shape,energy above the lowest (kJ/mol)
1,C1-N2-C3-C4 -19°; C7-C8-O9-C10 -4°; C8-O9-C10-C11 72°,0.0
2,C1-N2-C3-C4 19°; C7-C8-O9-C10 1°; C8-O9-C10-C11 68°,3.9
3,C1-N2-C3-C4 19°; C7-C8-O9-C10 -3°; C8-O9-C10-C11 -63°,5.1
4,C1-N2-C3-C4 19°; C7-C8-O9-C10 -2°; C8-O9-C10-C11 64°,5.6
5,C1-N2-C3-C4 -20°; C7-C8-O9-C10 -85°; C8-O9-C10-C11 -151°,12.1

O/N=C\c1oc(F)nc1B(O)O

conformer,shape,energy above the lowest (kJ/mol)
1,H13-O1-N2-C3 -180°; N2-C3-C4-O5 -2°; N8-C9-B10-O11 0°; C9-B10-O11-H15 0°; C9-B10-O12-H16 -180°,0.0
2,H13-O1-N2-C3 -180°; N2-C3-C4-O5 179°; N8-C9-B10-O11 -86°; C9-B10-O11-H15 173°; C9-B10-O12-H16 -174°,33.8